Computed positions (Å), displacements from the relaxed shape (Å), forces (kcal/mol/Å, ±0.2) and work on the way back, half of force times distance (kcal/mol), distorted molecules. Atoms in the order of the SMILES, hydrogens last

# C=C[C@H](S/C=C/Oc1ccccc1)C(N)=O

29
positions, displacements, forces, work
C 1.588 -1.423 -3.595 -0.111 0.012 -0.022 100.3 -96.3 -133.4 4.7
C 1.083 -0.853 -2.671 0.017 -0.052 -0.083 -142.9 124.4 218.6 13.5
C 0.769 0.582 -2.616 -0.105 -0.095 -0.051 92.9 57.5 -25.3 7.0
S 1.927 1.611 -1.314 0.002 0.115 -0.019 -37.3 -43.3 1.5 2.5
C 1.068 0.994 0.165 -0.017 0.012 0.012 63.1 -43.1 -61.7 1.2
C 0.449 1.856 0.874 0.082 -0.015 0.027 -71.5 97.6 40.3 3.1
O -0.317 1.650 2.004 0.020 0.014 0.023 0.2 -32.0 -40.7 0.7
C -0.570 0.303 2.156 -0.022 -0.006 -0.182 50.4 -21.0 202.1 18.9
C -0.096 -0.151 3.605 -0.060 -0.025 0.056 42.7 125.4 -95.9 5.5
C -0.270 -1.415 3.922 0.019 0.017 -0.035 -26.8 15.4 -44.5 -0.7
C -0.986 -2.262 3.137 0.055 0.021 -0.018 -41.0 -84.0 24.7 2.2
C -1.586 -1.855 2.003 -0.040 -0.031 0.062 0.9 -73.1 -34.3 -0.1
C -1.272 -0.639 1.534 0.035 -0.117 0.011 -39.8 108.3 -117.0 7.7
C -0.612 0.908 -2.285 -0.034 -0.152 0.020 -35.9 90.1 -31.4 6.6
N -0.922 2.447 -2.540 -0.041 0.087 0.027 92.2 -169.2 -31.8 9.7
O -1.436 0.068 -2.009 -0.037 -0.191 -0.104 4.2 26.8 5.0 2.9
H 1.863 -2.387 -3.546 0.030 0.119 0.008 2.4 -85.7 8.5 5.0
H 2.209 -1.022 -4.285 0.108 -0.124 0.137 22.1 50.2 -61.3 6.1
H 0.608 -1.283 -1.769 -0.045 0.066 -0.017 11.4 -15.8 -17.6 0.6
H 1.231 1.114 -3.536 0.021 -0.006 -0.031 -32.5 -16.2 27.0 0.7
H 1.158 -0.063 0.403 0.001 -0.009 -0.049 -0.1 6.8 -1.4 0.0
H 0.262 2.914 0.604 -0.045 0.004 0.045 19.3 -17.4 -2.3 0.5
H 0.641 0.630 4.094 0.095 0.075 -0.059 -42.9 -41.9 -13.6 3.2
H 0.060 -1.835 4.730 -0.044 -0.053 -0.171 50.2 -41.6 111.2 9.5
H -1.180 -3.298 3.580 0.053 -0.001 0.107 8.3 32.9 -23.6 1.1
H -1.995 -2.582 1.270 0.140 -0.100 -0.047 -6.0 13.8 21.9 1.6
H -1.686 -0.196 0.567 -0.004 -0.037 -0.008 6.2 -31.6 19.3 -0.5
H -0.162 3.056 -2.605 -0.027 0.025 -0.005 21.5 19.8 7.2 0.1
H -1.742 2.667 -2.200 0.036 -0.014 0.046 -111.5 43.3 48.4 1.2

Sum of the work: 114.6 kcal/mol. Energy above the relaxed shape: 119.0 kcal/mol

# Br/C=C\C=C\Cc1ccccc1

23
positions, displacements, forces, work
Br 2.880 0.942 -2.552 0.015 0.004 -0.015 26.8 -9.1 19.4 0.0
C 1.316 1.352 -3.359 0.047 0.007 0.092 -38.8 22.8 -59.0 3.5
C 0.063 1.188 -2.910 0.013 0.020 0.022 -16.8 2.1 -26.2 0.4
C -0.282 0.613 -1.641 -0.022 -0.037 -0.025 151.7 15.6 -4.6 1.9
C -1.429 0.519 -1.169 0.090 0.011 0.010 -197.0 -20.9 56.2 8.7
C -1.940 0.005 0.229 -0.020 0.025 0.059 57.0 -3.8 -11.9 1.0
C -0.638 -0.417 1.062 0.126 -0.016 0.011 -132.6 171.1 5.7 9.7
C -0.271 -1.634 1.030 -0.043 0.053 0.025 71.8 -158.1 -4.0 5.8
C 0.861 -2.022 1.781 -0.006 0.008 -0.008 50.9 10.9 55.3 0.3
C 1.527 -1.103 2.714 0.085 -0.016 0.081 -114.2 -6.8 -103.2 9.0
C 0.901 0.161 2.709 -0.016 -0.039 0.023 63.3 45.9 62.9 0.7
C -0.161 0.575 1.980 0.016 0.037 0.082 9.2 -90.9 -48.5 3.6
H 1.428 1.758 -4.396 -0.013 0.021 0.044 2.7 -7.8 27.1 -0.5
H -0.795 1.495 -3.598 -0.011 0.050 -0.029 31.1 -9.7 22.3 0.7
H 0.541 0.410 -0.934 -0.029 0.036 0.044 -0.9 -2.1 -15.4 0.4
H -2.268 0.766 -1.848 0.068 -0.025 -0.011 6.1 0.2 8.5 -0.2
H -2.562 -0.895 0.121 0.012 -0.012 0.097 3.7 7.0 -6.5 0.3
H -2.574 0.761 0.741 -0.044 0.024 0.071 15.5 -6.8 -7.3 0.7
H -0.737 -2.428 0.401 -0.066 -0.005 0.056 6.7 22.2 10.0 0.0
H 1.303 -3.024 1.754 0.035 0.009 0.011 -12.4 5.2 -7.4 0.2
H 2.392 -1.295 3.227 0.100 0.057 -0.019 40.1 -14.0 26.9 -1.4
H 1.393 0.942 3.346 0.034 0.003 0.007 -12.6 -17.5 -8.3 0.3
H -0.623 1.495 1.957 -0.043 -0.047 0.019 -11.4 44.5 7.7 0.7

Sum of the work: 45.9 kcal/mol. Energy above the relaxed shape: 45.1 kcal/mol